Deprotonation enthalpies, computed (gas phase, 298.15 K, from a machine-learned potential, ±0.02 eV):

**COC(O)(CO)CCCl**

| ion formed | atom | deprotonation enthalpy (eV) |
| --- | --- | --- |
| COC([O-])(CO)CCCl | O | 15.061 |

**CCc1nc2ccc(C=O)cc2[nH]1**

| ion formed | atom | deprotonation enthalpy (eV) |
| --- | --- | --- |
| CCc1nc2ccc(C=O)cc2[n-]1 | N | 14.366 |